## Computed electron affinities of radicals (isolated molecules, 298.15 K, ±2 kJ/mol)

radical                 anion                    electron affinity (kJ/mol)
O=C1[CH]C(C(F)F)CC=C1   O=C1C=CCC(C(F)F)[CH-]1   203
O=C1[CH]C(C2CCC2)CC=C1  O=C1C=CCC(C2CCC2)[CH-]1  167